# Isomers, calculated (isolated molecules, 298.15 K)

## C10H16O2 (±0.5 kcal/mol)

isomer: ΔH relative to the lowest isomer listed (kcal/mol)
C#CCC(OC)(OC)C1CCC1: 78.7
C=CO[C@H](/C=C/C1CCC1)OC: 65.3
C=C[C@H]1CCCC[C@@H]1OC(C)=O: 0.0
CO[C@H]1CCC(=O)[C@@H](C2CC2)C1: 31.4
C=CC(=O)/C=C/[C@H](O)C(C)(C)C: 28.7

## C13H14O3 (±0.3 kcal/mol)

C=C[C@H](OC/C=C/C=O)Oc1ccccc1: 0.0
C=C[C@H](OC/C=C\C=O)Oc1ccccc1: 2.2

## C14H20 (±0.2 kcal/mol)

CC(C)C/C=C\CCc1ccccc1: 0.5
CC(C)C/C=C/CCc1ccccc1: 0.0

## C14H14O2 (±0.3 kcal/mol)

CC#CCOC(=O)/C=C/Cc1ccccc1: 0.0
CC#CCOC(=O)/C=C\Cc1ccccc1: 1.7

## C15H27N3O2S (±0.3 kcal/mol)

O=S(=O)(N[C@H]1CNC[C@H]2CCN[C@H]3CCC[C@@]231)C1CCC1: 2.1
O=S(=O)(N[C@H]1CNC[C@H]2CCN[C@H]3CCC[C@]231)C1CCC1: 4.7
O=S(=O)(N[C@H]1CNC[C@H]2CCN[C@@H]3CCC[C@@]231)C1CCC1: 22.3
O=S(=O)(N[C@H]1CNC[C@@H]2CCN[C@H]3CCC[C@@]231)C1CCC1: 0.0

## C13H20O (±0.2 kcal/mol)

CC(C)(C)[C@H]1CC[C@@H](c2ccco2)C1: 0.0
CC(C)(C)[C@H]1CC[C@H](c2ccco2)C1: 0.0

## C11H18N4O (±0.7 kcal/mol)

O=C[C@H]1CCCN(CCCn2nccn2)C1: 36.8
CN(C)[C@H](N)C(=O)NCc1ccc(N)cc1: 0.0
CN(C)CNC(=O)[C@H](N)c1ccc(N)cc1: 1.9
O[C@H](n1nccn1)[C@@]12CCC[C@@H]1CNCC2: 27.6
C1CC[C@H]2[C@H](C1)CC[C@@H]2OCc1nnn[nH]1: 36.2
C[C@H](C(=O)n1cncn1)C1(N)CCCCC1: 2.2

## C14H18N2O2 (±0.3 kcal/mol)

CN(/C=C/C1CCC1)Cc1ccc([N+](=O)[O-])cc1: 0.0
CN(/C=C\C1CCC1)Cc1ccc([N+](=O)[O-])cc1: 2.9